Enthalpies of isomers, computed (isolated molecules, 298.15 K):

C3H6BClO2 (±0.7 kJ/mol):

isomer	enthalpy above the lowest of these (kJ/mol)
OB(O)/C=C\CCl	2.7
OB(O)/C=C/CCl	0.0

C4H5Cl2NO (±1.5 kJ/mol):

isomer	enthalpy above the lowest of these (kJ/mol)
O=C1N[C@@H](CCl)[C@H]1Cl	0.0
O=C(CCCl)/N=C\Cl	1.6

C17H21F2N3O2 (±4 kJ/mol):

isomer	enthalpy above the lowest of these (kJ/mol)
C[C@@H](Cc1cccc(C(F)F)c1C(=O)Oc1cnn[nH]1)C(C)(C)C	149.5
CC(=O)[C@@]1(N(C)C(=O)c2cccc(C)c2)CCN(C(F)F)[C@@H]2N[C@@H]21	151.9
C[C@@H](COC(=O)Cc1nc2ncccc2n1C(F)F)C1CCCC1	0.0